Calculated enthalpies of homolysis (isolated molecules, 298.15 K, some bonds left out, ±0.5 kcal/mol):

O=C(O)C1COC(OP(=O)(O)O)C1:

bond: radicals formed; enthalpy of homolysis (kcal/mol)
C-C: O=[C]O + O=P(O)(O)OC1C[CH]CO1; 92.3
C-H: O=C(O)[C]1COC(OP(=O)(O)O)C1 + hydrogen atom ([H]); 94.4
C-H: O=C(O)C1[CH]OC(OP(=O)(O)O)C1 + hydrogen atom ([H]); 95.5
C-O: O=C(O)C1C[CH]OC1 + [O]P(=O)(O)O; 99.4
C-H: O=C(O)C1[CH]C(OP(=O)(O)O)OC1 + hydrogen atom ([H]); 100.6
C-H: O=C(O)C1CO[C](OP(=O)(O)O)C1 + hydrogen atom ([H]); 102.0
O-H: [O]C(=O)C1COC(OP(=O)(O)O)C1 + hydrogen atom ([H]); 112.0
C-O: O=[C]C1COC(OP(=O)(O)O)C1 + hydroxyl radical ([OH]); 112.3
O-P: [O]C1CC(C(=O)O)CO1 + O=[P](O)O; 114.9
O-H: [O]P(=O)(O)OC1CC(C(=O)O)CO1 + hydrogen atom ([H]); 116.1
O-P: O=C(O)C1COC(O[P](=O)O)C1 + hydroxyl radical ([OH]); 124.3

O=C(O)C1COC(O[N+](=O)[O-])C1:

N-O: [O]C1CC(C(=O)O)CO1 + O=[N+][O-]; 39.4
C-O: O=C(O)C1C[CH]OC1 + [O][N+](=O)[O-]; 85.0
C-C: O=[C]O + O=[N+]([O-])OC1C[CH]CO1; 90.0
C-H: O=C(O)[C]1COC(O[N+](=O)[O-])C1 + hydrogen atom ([H]); 91.4
C-H: O=C(O)C1[CH]OC(O[N+](=O)[O-])C1 + hydrogen atom ([H]); 96.1
C-H: O=C(O)C1[CH]C(O[N+](=O)[O-])OC1 + hydrogen atom ([H]); 101.2
C-O: O=[C]C1COC(O[N+](=O)[O-])C1 + hydroxyl radical ([OH]); 109.9
O-H: [O]C(=O)C1COC(O[N+](=O)[O-])C1 + hydrogen atom ([H]); 110.4

O=C(O)C1COC([N+](=O)[O-])C1:

C-N: O=C(O)C1C[CH]OC1 + O=[N+][O-]; 59.8
C-C: O=[C]O + O=[N+]([O-])C1C[CH]CO1; 89.8
C-H: O=C(O)[C]1COC([N+](=O)[O-])C1 + hydrogen atom ([H]); 91.6
C-H: O=C(O)C1CO[C]([N+](=O)[O-])C1 + hydrogen atom ([H]); 93.1
C-H: O=C(O)C1[CH]OC([N+](=O)[O-])C1 + hydrogen atom ([H]); 97.1
C-H: O=C(O)C1[CH]C([N+](=O)[O-])OC1 + hydrogen atom ([H]); 100.7
C-O: O=[C]C1COC([N+](=O)[O-])C1 + hydroxyl radical ([OH]); 110.4
O-H: [O]C(=O)C1COC([N+](=O)[O-])C1 + hydrogen atom ([H]); 110.9

O=C(OO)C1CC(S)CO1:

O-O: [O]C(=O)C1CC(S)CO1 + hydroxyl radical ([OH]); 46.0
C-S: O=C(OO)C1C[CH]CO1 + sulfanyl radical ([SH]); 72.4
C-O: O=[C]C1CC(S)CO1 + [O]O; 81.4
C-H: O=C(OO)[C]1CC(S)CO1 + hydrogen atom ([H]); 84.8
S-H: O=C(OO)C1CC([S])CO1 + hydrogen atom ([H]); 87.8
C-H: O=C(OO)C1C[C](S)CO1 + hydrogen atom ([H]); 93.1
C-H: O=C(OO)C1CC(S)[CH]O1 + hydrogen atom ([H]); 93.7
C-H: O=C(OO)C1[CH]C(S)CO1 + hydrogen atom ([H]); 97.4
O-H: [O]OC(=O)C1CC(S)CO1 + hydrogen atom ([H]); 97.8

O=CC1CC(Br)CO1:

C-Br: O=CC1C[CH]CO1 + bromine atom ([Br]); 69.3
C-C: formyl radical ([CH]=O) + BrC1C[CH]OC1; 78.4
C-H: O=C[C]1CC(Br)CO1 + hydrogen atom ([H]); 80.1
C-H: O=CC1CC(Br)[CH]O1 + hydrogen atom ([H]); 89.5
C-H: O=[C]C1CC(Br)CO1 + hydrogen atom ([H]); 90.5
C-H: O=CC1[CH]C(Br)CO1 + hydrogen atom ([H]); 96.0
C-H: O=CC1C[C](Br)CO1 + hydrogen atom ([H]); 98.5

O=CC1CC(Cc2ccccc2)CO1:

C-C: O=CC1C[CH]CO1 + benzyl radical ([CH2]c1ccccc1); 76.9
C-C: formyl radical ([CH]=O) + [CH]1CC(Cc2ccccc2)CO1; 78.1
C-H: O=C[C]1CC(Cc2ccccc2)CO1 + hydrogen atom ([H]); 78.7
C-H: O=CC1CC([CH]c2ccccc2)CO1 + hydrogen atom ([H]); 88.6
C-H: O=[C]C1CC(Cc2ccccc2)CO1 + hydrogen atom ([H]); 90.0
C-H: O=CC1CC(Cc2ccccc2)[CH]O1 + hydrogen atom ([H]); 94.9
C-H: O=CC1C[C](Cc2ccccc2)CO1 + hydrogen atom ([H]); 97.6
C-H: O=CC1[CH]C(Cc2ccccc2)CO1 + hydrogen atom ([H]); 98.6
C-C: [CH2]C1COC(C=O)C1 + phenyl radical ([c]1ccccc1); 103.3
C-H: O=CC1CC(Cc2[c]cccc2)CO1 + hydrogen atom ([H]); 112.3
C-H: O=CC1CC(Cc2c[c]ccc2)CO1 + hydrogen atom ([H]); 112.5
C-H: O=CC1CC(Cc2cc[c]cc2)CO1 + hydrogen atom ([H]); 112.9